Enthalpies of isomers (calculated, gas phase, 298.15 K, from a machine-learned potential, ±0.9 kJ/mol):

**C9H15N5O2**

isomer,relative enthalpy (kJ/mol)
COC(=O)C[C@H](c1ncccn1)[C@H](N)NN,6.0
COC(=O)C[C@H](c1ncccn1)[C@@H](N)NN,0.0

**C2H5BFNO2**

isomer,relative enthalpy (kJ/mol)
OB(O)[N@]1C[C@H]1F,0.0
OB(O)[N@]1C[C@@H]1F,1.7

**C8H13N5OS**

isomer,relative enthalpy (kJ/mol)
CC(=O)N[C@H](/C=C/c1nnns1)N(C)C,0.0
CC(=O)N[C@H](/C=C\c1nnns1)N(C)C,10.0

**C9H11N**

isomer,relative enthalpy (kJ/mol)
C/N=C(\C)c1ccccc1,0.0
C/N=C(/C)c1ccccc1,4.5

**C14H22N2OS2**

isomer,relative enthalpy (kJ/mol)
COc1nccn1/C=C\[C@]1(C(C)(C)C)CCSCS1,24.1
COc1nccn1/C=C/[C@]1(C(C)(C)C)CCSCS1,0.0

**C8H14O2**

isomer,relative enthalpy (kJ/mol)
CC/C=C\[C@H](C=O)COC,5.4
CC/C=C/[C@H](C=O)COC,0.0

**C8H12O**

isomer,relative enthalpy (kJ/mol)
C=C/C=C(/C=O)C(C)C,0.0
C=C/C=C(\C=O)C(C)C,6.7

**C10H17N**

isomer,relative enthalpy (kJ/mol)
C=C[C@H](N/C=C\C)C1CCC1,0.0
C=C[C@H](N/C=C/C)C1CCC1,0.7